Computed effects of one substituent (gas phase, 298.15 K, ±0.5 kcal/mol)

Bond dissociation enthalpy

substituent: molecule; product; bond dissociation enthalpy (kcal/mol)
methylthio: CSCNC(=O)NCN(C)C; CSC[NH] + CN(C)CN[C]=O; 95.3
benzyl: CN(C)CNC(=O)NCCc1ccccc1; CN(C)CN[C]=O + [NH]CCc1ccccc1; 97.6
acetyl: CC(=O)CNC(=O)NCN(C)C; CC(=O)C[NH] + CN(C)CN[C]=O; 96.0
H: CNC(=O)NCN(C)C; C[NH] + CN(C)CN[C]=O; 92.9
hydroxymethyl: CN(C)CNC(=O)NCCO; CN(C)CN[C]=O + [NH]CCO; 96.0
hydroxy: CN(C)CNC(=O)NCO; CN(C)CN[C]=O + [NH]CO; 97.6
phenyl: CN(C)CNC(=O)NCc1ccccc1; CN(C)CN[C]=O + [NH]Cc1ccccc1; 95.0
cyclopropyl: CN(C)CNC(=O)NCC1CC1; CN(C)CN[C]=O + [NH]CC1CC1; 95.4

chloro: CC(=O)Nc1ccc(Cl)cc1; CC(=O)Nc1c[c]c(Cl)cc1 + [H]; 114.3
hydroxymethyl: CC(=O)Nc1ccc(CO)cc1; CC(=O)Nc1c[c]c(CO)cc1 + [H]; 112.7
amino: CC(=O)Nc1ccc(N)cc1; CC(=O)Nc1c[c]c(N)cc1 + [H]; 113.1
fluoro: CC(=O)Nc1ccc(F)cc1; CC(=O)Nc1c[c]c(F)cc1 + [H]; 115.0
trifluoromethyl: CC(=O)Nc1ccc(C(F)(F)F)cc1; CC(=O)Nc1c[c]c(C(F)(F)F)cc1 + [H]; 114.0
benzyl: CC(=O)Nc1ccc(Cc2ccccc2)cc1; CC(=O)Nc1c[c]c(Cc2ccccc2)cc1 + [H]; 112.5
H: acetamidobenzene, CC(=O)Nc1ccccc1; CC(=O)Nc1c[c]ccc1 + [H]; 112.6
aminomethyl: CC(=O)Nc1ccc(CN)cc1; CC(=O)Nc1c[c]c(CN)cc1 + [H]; 112.4

Hydrolysis of the C(=O)-N bond with O

substituent: molecule; product; reaction enthalpy (kcal/mol)
fluoro: NCNC(=O)CF; NCN + O=C(O)CF; 10.7
bromo: NCNC(=O)CBr; NCN + O=C(O)CBr; 10.5
isopropyl: CC(C)CC(=O)NCN; CC(C)CC(=O)O + NCN; 6.3
trifluoromethyl: NCNC(=O)CC(F)(F)F; NCN + O=C(O)CC(F)(F)F; 8.3
methoxycarbonyl: COC(=O)CC(=O)NCN; COC(=O)CC(=O)O + NCN; 9.3
nitrooxy: NCNC(=O)CO[N+](=O)[O-]; NCN + O=C(O)CO[N+](=O)[O-]; 8.6
propargyl: C#CCCC(=O)NCN; C#CCCC(=O)O + NCN; 6.1
methylsulfonyl: CS(=O)(=O)CC(=O)NCN; CS(=O)(=O)CC(=O)O + NCN; 10.5